## Electron affinities of radicals, computed (gas phase, 298.15 K, from a machine-learned potential, ±0.5 kcal/mol)

radical	anion	electron affinity (kcal/mol)
CSC1[CH]C(=O)N(OC(C)=O)C1	CSC1[CH-]C(=O)N(OC(C)=O)C1	58.7
[CH2]C(=O)ON1CC(SC)CC1=O	[CH2-]C(=O)ON1CC(SC)CC1=O	56.4
CSC1[CH]C(=O)N(SC)C1	CSC1[CH-]C(=O)N(SC)C1	50.2
CSC1[CH]C(=O)N([N+](=O)[O-])C1	CSC1[CH-]C(=O)N([N+](=O)[O-])C1	64.7
CSC1C[N]C(=O)C1	CSC1C[N-]C(=O)C1	65.5
CSC1[CH]C(=O)NC1	CSC1[CH-]C(=O)NC1	44.3
CSN1C[C](C(=O)O)CC1=O	CSN1C[C-](C(=O)O)CC1=O	48.9
CSN1CC(C([O])=O)CC1=O	CSN1CC(C(=O)[O-])CC1=O	91.1
CSN1CC(C(=O)O)[CH]C1=O	CSN1CC(C(=O)O)[CH-]C1=O	55.5